Conformers of COC(CCl)(CC(N)=O)OC (calculated, gas phase, atoms numbered as in the SMILES, hydrogens last, ±0.4 kJ/mol)

conformer,shape,energy above the lowest (kJ/mol)
1,C1-O2-C3-C4 175°; O2-C3-C4-Cl5 171°; O2-C3-C6-C7 -74°; C3-C6-C7-N8 -59°; C6-C7-N8-H19 176°; hydrogen bond N8-H···O10 2.05 Å,0.0
2,C1-O2-C3-C4 -176°; O2-C3-C4-Cl5 174°; O2-C3-C6-C7 57°; C3-C6-C7-N8 -32°; C6-C7-N8-H19 7°; hydrogen bond N8-H···O2 2.03 Å,2.3
3,C1-O2-C3-C4 71°; O2-C3-C4-Cl5 172°; O2-C3-C6-C7 -46°; C3-C6-C7-N8 -63°; C6-C7-N8-H19 171°; hydrogen bond N8-H···O10 2.10 Å,8.1
4,C1-O2-C3-C4 54°; O2-C3-C4-Cl5 168°; O2-C3-C6-C7 -75°; C3-C6-C7-N8 -168°; C6-C7-N8-H19 16°,13.8
5,C1-O2-C3-C4 -69°; O2-C3-C4-Cl5 80°; O2-C3-C6-C7 -73°; C3-C6-C7-N8 65°; C6-C7-N8-H19 -170°; hydrogen bond N8-H···O2 2.10 Å,14.4